**Calculated bond dissociation enthalpies (gas phase, 298.15 K, ±0.5 kcal/mol)**

**CC(=O)c1ccc(-c2cccs2)s1**

bond: radicals formed | bond dissociation enthalpy (kcal/mol)
- C-C: methyl radical, [CH3] + O=[C]c1ccc(-c2cccs2)s1 | 85.1
- C-H: [CH2]C(=O)c1ccc(-c2cccs2)s1 + hydrogen atom, [H] | 96.7
- C-C: acetyl radical, C[C]=O + [c]1ccc(-c2cccs2)s1 | 104.5
- C-H: CC(=O)c1[c]cc(-c2cccs2)s1 + hydrogen atom, [H] | 115.3
- C-H: CC(=O)c1c[c]c(-c2cccs2)s1 + hydrogen atom, [H] | 115.6
- C-H: CC(=O)c1ccc(-c2[c]ccs2)s1 + hydrogen atom, [H] | 115.8
- C-H: CC(=O)c1ccc(-c2c[c]cs2)s1 + hydrogen atom, [H] | 115.8
- C-H: CC(=O)c1ccc(-c2cc[c]s2)s1 + hydrogen atom, [H] | 117.8
- C-C: CC(=O)c1cc[c]s1 + [c]1cccs1 | 128.4

**CC(=O)c1ccc(C#N)s1**

- C-C: methyl radical, [CH3] + N#Cc1ccc([C]=O)s1 | 86.3
- C-H: [CH2]C(=O)c1ccc(C#N)s1 + hydrogen atom, [H] | 96.6
- C-C: acetyl radical, C[C]=O + N#Cc1cc[c]s1 | 103.2
- C-H: CC(=O)c1[c]cc(C#N)s1 + hydrogen atom, [H] | 116.0
- C-H: CC(=O)c1c[c]c(C#N)s1 + hydrogen atom, [H] | 117.1
- C-C: CC(=O)c1cc[c]s1 + [C]#N | 135.6

**CC(=O)c1ccc(C2CO2)s1**

- C-C: methyl radical, [CH3] + O=[C]c1ccc(C2CO2)s1 | 85.2
- C-H: CC(=O)c1ccc([C]2CO2)s1 + hydrogen atom, [H] | 93.0
- C-H: [CH2]C(=O)c1ccc(C2CO2)s1 + hydrogen atom, [H] | 96.7
- C-H: CC(=O)c1ccc(C2[CH]O2)s1 + hydrogen atom, [H] | 103.8
- C-C: acetyl radical, C[C]=O + [c]1ccc(C2CO2)s1 | 103.9
- C-C: CC(=O)c1cc[c]s1 + [CH]1CO1 | 113.2
- C-H: CC(=O)c1[c]cc(C2CO2)s1 + hydrogen atom, [H] | 115.2
- C-H: CC(=O)c1c[c]c(C2CO2)s1 + hydrogen atom, [H] | 116.2